## Electron affinities of radicals, computed (isolated molecules, 298.15 K, ±0.5 kcal/mol)

{"radical": "N[C]1CC(Cc2ccccc2)OC1=O", "anion": "N[C-]1CC(Cc2ccccc2)OC1=O", "electron_affinity_kcal_per_mol": 27.3}
{"radical": "N[C]1CC(N)OC1=O", "anion": "N[C-]1CC(N)OC1=O", "electron_affinity_kcal_per_mol": 27.5}
{"radical": "N[C]1CC(F)OC1=O", "anion": "N[C-]1CC(F)OC1=O", "electron_affinity_kcal_per_mol": 33.3}
{"radical": "N[C]1CC(C=O)OC1=O", "anion": "N[C-]1CC(C=O)OC1=O", "electron_affinity_kcal_per_mol": 35.3}
{"radical": "N[C]1CC(Cl)OC1=O", "anion": "N[C-]1CC(Cl)OC1=O", "electron_affinity_kcal_per_mol": 36.3}
{"radical": "[NH]C1CC(Cc2ccccc2)OC1=O", "anion": "[NH-]C1CC(Cc2ccccc2)OC1=O", "electron_affinity_kcal_per_mol": 37.8}
{"radical": "[NH]C1CC(F)OC1=O", "anion": "[NH-]C1CC(F)OC1=O", "electron_affinity_kcal_per_mol": 40.1}
{"radical": "[NH]C1CC(N)OC1=O", "anion": "[NH-]C1CC(N)OC1=O", "electron_affinity_kcal_per_mol": 40.3}
{"radical": "NC1C[C](F)C(=O)O1", "anion": "NC1C[C-](F)C(=O)O1", "electron_affinity_kcal_per_mol": 40.9}
{"radical": "[NH]C1CC(Cl)OC1=O", "anion": "[NH-]C1CC(Cl)OC1=O", "electron_affinity_kcal_per_mol": 42.0}
{"radical": "NC1C[C](C=O)OC1=O", "anion": "NC1C[C-](C=O)OC1=O", "electron_affinity_kcal_per_mol": 46.1}
{"radical": "NC1C[C](CO)C(=O)O1", "anion": "NC1C[C-](CO)C(=O)O1", "electron_affinity_kcal_per_mol": 47.0}
{"radical": "NC1CC(C[O])C(=O)O1", "anion": "NC1CC(C[O-])C(=O)O1", "electron_affinity_kcal_per_mol": 64.8}
{"radical": "NC1C[C](C=O)C(=O)O1", "anion": "NC1C[C-](C=O)C(=O)O1", "electron_affinity_kcal_per_mol": 67.7}